## Acidities, computed (gas phase, 298.15 K, machine-learned potential, ±0.02 eV)

### Nc1nccc(-c2ccccc2)n1

ion formed: atom | deprotonation enthalpy (eV)
[NH-]c1nccc(-c2ccccc2)n1: N | 15.562

### Nc1nccc(Br)n1

[NH-]c1nccc(Br)n1: N | 15.269

### Nc1nccc(C(F)(F)F)n1

[NH-]c1nccc(C(F)(F)F)n1: N | 15.263

### Nc1nccc(Cc2ccccc2)n1

[NH-]c1nccc(Cc2ccccc2)n1: N | 15.572

### Nc1nccc(Cl)n1

[NH-]c1nccc(Cl)n1: N | 15.325

### Nc1nccc([N+](=O)[O-])n1

[NH-]c1nccc([N+](=O)[O-])n1: N | 15.042